Reaction energies, calculated (gas phase, 298.15 K, ±0.8 kcal/mol)

reaction	type	heat of reaction (kcal/mol)	ΔG (kcal/mol)
CC(=O)c1cc(N)cc(C(N)=O)c1 + nitric acid (O[N+](=O)[O-]) → CC(=O)c1cc(N)c([N+](=O)[O-])c(C(N)=O)c1 + water (O)	nitration of the aromatic ring with nitric acid	-25.0	-23.1
CC(=O)c1cc(O)cc(-c2ccccc2)c1 + methanol (CO) → COC(C)(O)c1cc(O)cc(-c2ccccc2)c1	addition of methanol to the carbonyl group	-7.1	6.3
CC(=O)c1cc(O)cc(S(C)(=O)=O)c1 + water (O) → CC(O)(O)c1cc(O)cc(S(C)(=O)=O)c1	hydration of the carbonyl group	-3.4	8.5
CC(=O)c1cc(S)cc(C(=O)O)c1 + hydrogen cyanide (C#N) → CC(O)(C#N)c1cc(S)cc(C(=O)O)c1	addition of hydrogen cyanide to the carbonyl group	-7.4	4.1
CC(C)(C)c1cc(C#N)cc(C(=O)O)c1 + nitric acid (O[N+](=O)[O-]) → CC(C)(C)c1cc(C#N)c([N+](=O)[O-])c(C(=O)O)c1 + water (O)	nitration of the aromatic ring with nitric acid	-17.8	-16.3
CC(C)(C)c1cc(C=O)cc([N+](=O)[O-])c1 + methane (C) → ethane (CC) + CC(C)c1cc(C=O)cc([N+](=O)[O-])c1	exchange of groups with methane	4.1	2.4
CC(C)(C)c1cc(Cl)cc(C=O)c1 + methanol (CO) → COC(O)c1cc(Cl)cc(C(C)(C)C)c1	addition of methanol to the carbonyl group	-8.5	4.3
CC(C)(C)c1cc(Cl)cc(Cc2ccccc2)c1 + methane (C) → ethane (CC) + CC(C)c1cc(Cl)cc(Cc2ccccc2)c1	exchange of groups with methane	3.9	2.2
CC(C)(C)c1cc(F)cc(S)c1 + methane (C) → isobutane (CC(C)C) + Cc1cc(F)cc(S)c1	exchange of groups with methane	3.2	0.3
CC(C)(C)c1cc(N)cc(C#N)c1 + methane (C) → ethane (CC) + CC(C)c1cc(N)cc(C#N)c1	exchange of groups with methane	3.8	2.0
CC(C)(C)c1cc(N)cc(S(C)(=O)=O)c1 + methane (C) → ethane (CC) + CC(C)c1cc(N)cc(S(C)(=O)=O)c1	exchange of groups with methane	3.8	2.1
CC(C)(C)c1cc(S)cc(S(C)(=O)=O)c1 + chlorine (ClCl) → CC(C)(CCl)c1cc(S)cc(S(C)(=O)=O)c1 + hydrogen chloride (Cl)	chlorination of a saturated carbon	-28.6	-27.6